Heats of reaction (computed, isolated molecules, 298.15 K, machine-learned potential, ±0.7 kcal/mol)

reaction,type,reaction enthalpy (kcal/mol),ΔG (kcal/mol)
O=[N+]([O-])c1ncon1 + ClCl (chlorine) -> O=[N+]([O-])c1noc(Cl)n1 + Cl (hydrogen chloride),chlorination of the aromatic ring,-24.3,-23.8
O=[N+]([O-])c1ncon1 + O[N+](=O)[O-] (nitric acid) -> O=[N+]([O-])c1noc([N+](=O)[O-])n1 + O (water),nitration of the aromatic ring with nitric acid,-11.9,-10.7
O=[N+]([O-])c1ncon1 + 3 [H][H] (hydrogen) -> Nc1ncon1 + 2 O (water),reduction of the nitro group with hydrogen,-127.8,-124.2
FC(F)(F)CCCCC1CC1 + ClCl (chlorine) -> FC(F)(F)CC(Cl)CCC1CC1 + Cl (hydrogen chloride),chlorination of a saturated carbon,-28.6,-27.2
FC(F)(F)CCCCC1CC1 + [H][H] (hydrogen) -> CCCCCCCC(F)(F)F,opening of the three-membered ring with hydrogen,-35.5,-27.7
FC(F)(F)CCCCC1CC1 + [H][H] (hydrogen) -> CC(C)CCCCC(F)(F)F,opening of the three-membered ring with hydrogen,-37.3,-29.3
FC(F)(F)CCCCC1CC1 + ClCl (chlorine) -> FC(F)(F)C(Cl)CCCC1CC1 + Cl (hydrogen chloride),chlorination of a saturated carbon,-25.4,-24.3
FC(F)(F)CCCCC1CC1 + C (methane) -> CCC1CC1 (ethylcyclopropane) + CCCC(F)(F)F,exchange of groups with methane,2.8,0.6
FC(F)(F)CCCCC1CC1 + C (methane) -> CC1CC1 (methylcyclopropane) + CCCCC(F)(F)F,exchange of groups with methane,3.0,0.7
CC(=O)c1cc(CN)ccc1Cl + ClCl (chlorine) -> CC(=O)c1cc(CN)c(Cl)cc1Cl + Cl (hydrogen chloride),chlorination of the aromatic ring,-29.0,-28.2
CC(=O)c1cc(CN)ccc1Cl + CN (methylamine) -> CN=C(C)c1cc(CN)ccc1Cl + O (water),imine formation with methylamine,-1.6,-0.4
CC(=O)c1cc(CN)ccc1Cl + ClCl (chlorine) -> NCc1ccc(Cl)c(C(=O)CCl)c1 + Cl (hydrogen chloride),chlorination of a saturated carbon,-24.8,-24.0
CC(=O)c1cc(CN)ccc1Cl + [H][H] (hydrogen) -> CC(O)c1cc(CN)ccc1Cl,hydrogenation of the C=O bond,-15.9,-7.0
CC(=O)c1cc(CN)ccc1Cl + O[N+](=O)[O-] (nitric acid) -> CC(=O)c1cc(CN)c([N+](=O)[O-])cc1Cl + O (water),nitration of the aromatic ring with nitric acid,-26.1,-24.3
CC(=O)c1cc(CN)ccc1Cl + NO (hydroxylamine) -> CC(=NO)c1cc(CN)ccc1Cl + O (water),oxime formation,-12.1,-10.6
CC(=O)c1cc(CN)ccc1Cl + CO (methanol) -> COC(C)(O)c1cc(CN)ccc1Cl,addition of methanol to the carbonyl group,-8.4,5.1
CC(=O)c1cc(CN)ccc1Cl + C (methane) -> CC(=O)c1cc(C)ccc1Cl + CN (methylamine),exchange of groups with methane,4.3,1.8
CSC(=O)C(N)=O + ClCl (chlorine) -> NC(=O)C(=O)SCCl + Cl (hydrogen chloride),chlorination of a saturated carbon,-24.6,-23.9
CSC(=O)C(N)=O + OO (hydrogen peroxide) -> CS(=O)C(=O)C(N)=O + O (water),oxidation of the sulfur atom with hydrogen peroxide,-36.8,-35.6
CSC(=O)C(N)=O + C (methane) -> CC(N)=O (acetamide) + CSC=O,exchange of groups with methane,6.5,3.0
CSC(=O)C(N)=O + C (methane) -> CSC(C)=O + NC=O (formamide),exchange of groups with methane,5.1,1.9
CSC(=O)C(N)=O + O (water) -> CSC(=O)C(=O)O + N (ammonia),hydrolysis of the C(=O)-N bond,5.5,5.8
CSC1(O)SCSC1S(N)(=O)=O -> CSC1=C(S(N)(=O)=O)SCS1 + O (water),loss of water,11.4,-1.0
CSC1(O)SCSC1S(N)(=O)=O + ClCl (chlorine) -> CSC1(O)SCSC1(Cl)S(N)(=O)=O + Cl (hydrogen chloride),chlorination of a saturated carbon,-22.9,-21.7
CSC1(O)SCSC1S(N)(=O)=O + ClCl (chlorine) -> CSC1(O)SC(Cl)SC1S(N)(=O)=O + Cl (hydrogen chloride),chlorination of a saturated carbon,-23.5,-22.9
CSC1(O)SCSC1S(N)(=O)=O + OO (hydrogen peroxide) -> CS(=O)C1(O)SCSC1S(N)(=O)=O + O (water),oxidation of the sulfur atom with hydrogen peroxide,-50.0,-48.9
CSC1(O)SCSC1S(N)(=O)=O + OO (hydrogen peroxide) -> CSC1(O)C(S(N)(=O)=O)SCS1=O + O (water),oxidation of the sulfur atom with hydrogen peroxide,-52.4,-50.6
CC(C)C=O + O (water) -> CC(C)C(O)O,hydration of the carbonyl group,-7.1,4.5
CC(C)C=O + CN (methylamine) -> CN=CC(C)C + O (water),imine formation with methylamine,-4.7,-3.2
CC(C)C=O + CO (methanol) -> COC(O)C(C)C,addition of methanol to the carbonyl group,-11.8,1.0
CC(C)C=O + ClCl (chlorine) -> CC(C)(Cl)C=O + Cl (hydrogen chloride),chlorination of a saturated carbon,-31.3,-30.6
CC(C)C=O + NO (hydroxylamine) -> CC(C)C=NO + O (water),oxime formation,-12.7,-11.4
CC(C)C=O + C (methane) -> C=O (formaldehyde) + CC(C)C (isobutane),exchange of groups with methane,10.4,10.2
CC(C)C=O + ClCl (chlorine) -> CC(C=O)CCl + Cl (hydrogen chloride),chlorination of a saturated carbon,-27.8,-27.3
CC(C)C=O + OO (hydrogen peroxide) -> CC(C)C(=O)O + O (water),oxidation of the C(=O)-H group with hydrogen peroxide,-88.4,-86.9